**Calculated bonds broken and formed (isolated molecules, 298.15 K, bond dissociation enthalpies in kJ/mol, machine-learned potential, ±2 kJ/mol)**

OCC1COC(Br)C1 + Cl (hydrogen chloride) → ClCC1COC(Br)C1 + O (water)
Broken: C-O in OCC1COC(Br)C1 394.5, Cl-H in Cl (hydrogen chloride) 431.1
Formed: C-Cl in ClCC1COC(Br)C1 353.4, O-H in O (water) 496.4
ΔH = 825.6 - 849.8 = -24.2 kJ/mol

OOC1CCCO1 + F (hydrogen fluoride) → FC1CCCO1 + OO (hydrogen peroxide)
Broken: C-O in OOC1CCCO1 313.6, F-H in F (hydrogen fluoride) 570.3
Formed: C-F in FC1CCCO1 493.2, O-H in OO (hydrogen peroxide) 363.8
ΔH = 883.9 - 857.0 = 26.9 kJ/mol